## Calculated reaction enthalpies from bond strengths (gas phase, 298.15 K, bond dissociation enthalpies in kcal/mol, from a machine-learned potential, ±0.5 kcal/mol)

CCN=O + ammonia, N -> methylamine, CN + CN=O
Broken: C-C in CCN=O 61.2, N-H in ammonia, N 107.2
Formed: C-N in methylamine, CN 84.2, C-H in CN=O 71.5
ΔH = 168.4 - 155.7 = 12.7 kcal/mol

N#CC(N)C(=O)NCC=O + hydrogen fluoride, F -> NC(F)C(=O)NCC=O + hydrogen cyanide, C#N
Broken: C-C in N#CC(N)C(=O)NCC=O 102.3, F-H in hydrogen fluoride, F 136.3
Formed: C-F in NC(F)C(=O)NCC=O 103.6, C-H in hydrogen cyanide, C#N 126.3
ΔH = 238.6 - 229.9 = 8.7 kcal/mol